## Effects of one substituent, computed (gas phase, 298.15 K, from a machine-learned potential, ±0.02 eV)

### Bond dissociation enthalpy

substituent: molecule | product | bond dissociation enthalpy (eV)
aminomethyl: NCc1cc2ccccc2[nH]1 | NCc1cc2[c]cccc2[nH]1 + [H] | 4.894
isopropyl: CC(C)c1cc2ccccc2[nH]1 | CC(C)c1cc2[c]cccc2[nH]1 + [H] | 4.895
amino: Nc1cc2ccccc2[nH]1 | Nc1cc2[c]cccc2[nH]1 + [H] | 4.897
H: c1ccc2[nH]ccc2c1 (indole) | [c]1cccc2[nH]ccc12 + [H] | 4.899
hydroxymethyl: OCc1cc2ccccc2[nH]1 | OCc1cc2[c]cccc2[nH]1 + [H] | 4.900
hydroxy: Oc1cc2ccccc2[nH]1 | Oc1cc2[c]cccc2[nH]1 + [H] | 4.901
ethynyl: C#Cc1cc2ccccc2[nH]1 | C#Cc1cc2[c]cccc2[nH]1 + [H] | 4.911
bromo: Brc1cc2ccccc2[nH]1 | Brc1cc2[c]cccc2[nH]1 + [H] | 4.914
formyl: O=Cc1cc2ccccc2[nH]1 | O=Cc1cc2[c]cccc2[nH]1 + [H] | 4.915
carboxy: O=C(O)c1cc2ccccc2[nH]1 | O=C(O)c1cc2[c]cccc2[nH]1 + [H] | 4.919
trifluoromethyl: FC(F)(F)c1cc2ccccc2[nH]1 | FC(F)(F)c1cc2[c]cccc2[nH]1 + [H] | 4.919
nitro: O=[N+]([O-])c1cc2ccccc2[nH]1 | O=[N+]([O-])c1cc2[c]cccc2[nH]1 + [H] | 4.932

### Deprotonation enthalpy

substituent: molecule | product | deprotonation enthalpy (eV)
hydroxymethyl: COOCC(O)CCO | COOCC([O-])CCO | 15.366
cyano: COOCC(O)CC#N | COOCC([O-])CC#N | 15.534
hydroxy: COOCC(O)CO | COOCC([O-])CO | 15.580
bromo: COOCC(O)CBr | COOCC([O-])CBr | 15.677
methoxy: COCC(O)COOC | COCC([O-])COOC | 15.926
methyl: CCC(O)COOC | CCC([O-])COOC | 16.075
H: COOCC(C)O | COOCC(C)[O-] | 16.139

### Oxime formation with NO

substituent: molecule | product | reaction enthalpy (eV)
azidocarbonyl: CC(C)(C)CC(=O)CC(=O)N=[N+]=[N-] | CC(C)(C)CC(CC(=O)N=[N+]=[N-])=NO + O | -0.521
fluoro: CC(C)(C)CC(=O)CF | CC(C)(C)CC(CF)=NO + O | -0.476
nitroamino: CC(C)(C)CC(=O)CN[N+](=O)[O-] | CC(C)(C)CC(CN[N+](=O)[O-])=NO + O | -0.472
ethynyl: C#CCC(=O)CC(C)(C)C | C#CCC(CC(C)(C)C)=NO + O | -0.464
tert-butyl: CC(C)(C)CC(=O)CC(C)(C)C | CC(C)(C)CC(CC(C)(C)C)=NO + O | -0.440
ethyl: CCCC(=O)CC(C)(C)C | CCCC(CC(C)(C)C)=NO + O | -0.436
benzyl: CC(C)(C)CC(=O)CCc1ccccc1 | CC(C)(C)CC(CCc1ccccc1)=NO + O | -0.428
methyl: CCC(=O)CC(C)(C)C | CCC(CC(C)(C)C)=NO + O | -0.425
amino: CC(C)(C)CC(=O)CN | CC(C)(C)CC(CN)=NO + O | -0.407
acetoxy: CC(=O)OCC(=O)CC(C)(C)C | CC(=O)OCC(CC(C)(C)C)=NO + O | -0.395
aminomethyl: CC(C)(C)CC(=O)CCN | CC(C)(C)CC(CCN)=NO + O | -0.384
hydroxy: CC(C)(C)CC(=O)CO | CC(C)(C)CC(CO)=NO + O | -0.361